Acidities, calculated (gas phase, 298.15 K, from a machine-learned potential, ±0.02 eV):

CN=C(CN)CC(C)=O:

ion formed,atom,deprotonation enthalpy (eV)
CN=C([CH-]C(C)=O)CN,C,14.901
[CH2-]C(=O)CC(CN)=NC,C,15.571
CN=C(C[NH-])CC(C)=O,N,16.555

CN=C(CN)CC(F)F:

ion formed,atom,deprotonation enthalpy (eV)
CN=C(C[NH-])CC(F)F,N,16.459

CN=C(CO)CC#N:

ion formed,atom,deprotonation enthalpy (eV)
CN=C([CH-]C#N)CO,C,14.669
CN=C(C[O-])CC#N,O,15.524